Relaxed molecules, calculated positions (Å). Atoms in no particular order

atom,x (Å),y (Å),z (Å)
H1,-2.027,-0.108,0.090
H2,-1.792,3.281,1.710
C3,1.874,-1.189,-1.076
H4,0.638,-0.920,1.348
H5,1.763,1.156,0.300
C6,-3.126,2.290,0.464
H7,-0.376,-1.940,0.344
H8,1.491,1.503,-1.399
N9,-3.920,2.303,-0.377
H10,2.389,-0.703,-1.909
H11,1.707,-4.675,-1.121
C12,-2.101,2.255,1.509
H13,-2.560,1.865,2.417
H14,-0.195,1.445,1.952
C15,-0.190,1.953,-0.125
C16,-1.283,-0.059,0.890
H17,0.114,2.989,0.051
H18,-0.060,-0.404,-1.564
H19,0.902,-2.728,-2.314
C20,1.982,-3.680,-0.805
H21,-1.758,-0.457,1.790
C22,-0.894,1.400,1.110
C23,-0.073,-0.906,0.513
H24,2.566,-1.187,-0.228
C25,1.549,-2.600,-1.452
C26,0.639,-0.360,-0.720
H27,2.625,-3.592,0.061
H28,-0.899,1.967,-0.958
C29,1.017,1.103,-0.501

Bonds of each atom but hydrogen, with their lengths:
C3: H10 1.093, H24 1.095, C25 1.496, C26 1.529
C6: N9 1.157, C12 1.464
N9: C6 1.157
C12: H2 1.090, C6 1.464, H13 1.090, C22 1.532
C15: H17 1.094, C22 1.525, H28 1.094, C29 1.523
C16: H1 1.094, H21 1.093, C22 1.526, C23 1.524
C20: H11 1.080, C25 1.331, H27 1.082
C22: C12 1.532, H14 1.095, C15 1.525, C16 1.526
C23: H4 1.097, H7 1.091, C16 1.524, C26 1.525
C25: C3 1.496, H19 1.085, C20 1.331
C26: C3 1.529, H18 1.097, C23 1.525, C29 1.527
C29: H5 1.096, H8 1.091, C15 1.523, C26 1.527

Double bond: C20=C25
Triple bond: C6#N9

C22 [C@@H]: H14, C12, C16 clockwise seen from C15

SMILES: C=CC[C@@H]1CC[C@@H](CC#N)CC1

Atoms in the order of the SMILES: C20, C25, C3, C26, C29, C15, C22, C12, C6, N9, C16, C23


atom,x (Å),y (Å),z (Å)
H1,1.080,1.167,-0.633
H2,1.125,-1.600,1.802
C3,-0.960,-0.648,0.319
H4,-1.100,-1.593,0.843
H5,-0.267,0.437,2.000
C6,-0.654,2.199,-0.118
H7,1.177,2.052,0.879
H8,-1.141,-0.465,-3.019
H9,-1.896,-0.092,0.377
C10,1.413,-0.661,1.317
O11,0.184,-1.828,-1.432
H12,-1.949,0.462,-1.799
N13,-1.630,2.732,-0.442
C14,0.525,1.428,0.268
O15,2.220,-0.891,0.188
C16,0.146,0.149,1.029
N17,-1.363,-0.313,-2.052
H18,1.712,-1.444,-0.424
H19,2.030,-0.103,2.023
C20,-0.652,-0.988,-1.124

Bonds of each atom but hydrogen, with their lengths:
C3: H4 1.090, H9 1.090, C16 1.537, C20 1.514
C6: N13 1.158, C14 1.461
C10: H2 1.095, O15 1.407, C16 1.531, H19 1.091
O11: C20 1.224
N13: C6 1.158
C14: H1 1.090, C6 1.461, H7 1.090, C16 1.536
O15: C10 1.407, H18 0.969
C16: C3 1.537, H5 1.094, C10 1.531, C14 1.536
N17: H8 1.004, H12 1.004, C20 1.350
C20: C3 1.514, O11 1.224, N17 1.350

Double bond: O11=C20
Triple bond: C6#N13

C16 [C@H]: H5, C10, C3 anticlockwise seen from C14

SMILES: N#CC[C@H](CO)CC(N)=O

Atoms in the order of the SMILES: N13, C6, C14, C16, C10, O15, C3, C20, N17, O11


atom,x (Å),y (Å),z (Å)
H1,3.860,2.601,3.210
C2,1.588,1.592,2.369
H3,-1.801,-0.837,-0.744
H4,-0.456,1.220,2.915
H5,-0.394,-2.865,-2.538
C6,-2.360,-2.033,-3.007
H7,-3.353,-2.060,-2.559
C8,0.675,0.062,-0.120
C9,-1.103,-1.050,-1.551
H10,1.002,-0.739,-2.017
C11,-1.738,-0.625,-2.902
C12,0.270,1.055,2.125
H13,1.716,0.357,-0.075
C14,1.879,2.260,3.501
H15,-2.401,-2.501,-3.987
C16,-0.148,0.380,1.030
H17,3.322,2.953,4.751
H18,-2.397,0.241,-2.900
H19,-1.178,0.053,1.014
H20,2.360,1.470,1.620
H21,-0.963,-0.481,-3.655
C22,0.265,-0.567,-1.238
C23,-1.285,-2.520,-2.014
H24,1.118,2.397,4.258
N25,3.082,2.893,3.777
H26,-1.562,-3.255,-1.261

Bonds of each atom but hydrogen, with their lengths:
C2: C12 1.444, C14 1.346, H20 1.083
C6: H7 1.090, C11 1.543, H15 1.087, C23 1.542
C8: H13 1.083, C16 1.449, C22 1.347
C9: H3 1.088, C11 1.552, C22 1.484, C23 1.552
C11: C6 1.543, C9 1.552, H18 1.088, H21 1.090
C12: C2 1.444, H4 1.086, C16 1.353
C14: C2 1.346, H24 1.082, N25 1.387
C16: C8 1.449, C12 1.353, H19 1.081
C22: C8 1.347, C9 1.484, H10 1.086
C23: H5 1.090, C6 1.542, C9 1.552, H26 1.088
N25: H1 1.006, C14 1.387, H17 1.005

Double bonds: C2=C14, C8=C22, C12=C16

C14=C2 E: N25 and C12 on opposite sides
C12=C16 Z: C2 and C8 on the same side
C8=C22 Z: C16 and C9 on the same side

SMILES: N/C=C/C=C\C=C/C1CCC1

Atoms in the order of the SMILES: N25, C14, C2, C12, C16, C8, C22, C9, C23, C6, C11


atom,x (Å),y (Å),z (Å)
C1,-1.541,-0.188,3.223
C2,0.639,-1.993,-1.661
H3,1.507,2.771,-3.510
H4,-3.393,0.174,4.186
H5,0.873,1.919,-0.636
O6,-1.079,-0.473,1.975
C7,1.565,0.416,-2.088
H8,1.661,-2.306,-1.502
H9,0.870,-0.273,2.687
H10,-3.427,0.381,2.412
O11,-0.830,0.037,4.163
H12,0.911,3.842,-2.127
C13,0.407,-0.542,-1.944
H14,-1.032,-1.237,-0.423
C15,1.190,1.804,-1.666
H16,1.888,-0.793,0.550
C17,0.027,-1.115,-0.592
H18,-0.439,-0.310,-2.579
H19,0.005,-2.727,-2.135
H20,2.405,0.061,-1.486
C21,0.294,-0.499,1.805
C22,0.808,-0.790,0.612
H23,-3.380,-1.235,3.103
H24,1.905,0.425,-3.125
C25,-3.038,-0.210,3.237
C26,1.203,2.862,-2.476

Bonds of each atom but hydrogen, with their lengths:
C1: O6 1.361, O11 1.200, C25 1.497
C2: H8 1.081, C13 1.496, C17 1.513, H19 1.080
O6: C1 1.361, C21 1.384
C7: C13 1.510, C15 1.498, H20 1.093, H24 1.091
O11: C1 1.200
C13: C2 1.496, C7 1.510, C17 1.517, H18 1.083
C15: H5 1.084, C7 1.498, C26 1.333
C17: C2 1.513, C13 1.517, H14 1.079, C22 1.471
C21: O6 1.384, H9 1.077, C22 1.331
C22: H16 1.082, C17 1.471, C21 1.331
C25: C1 1.497, H4 1.084, H10 1.087, H23 1.089
C26: H3 1.082, H12 1.080, C15 1.333

Double bonds: C1=O11, C15=C26, C21=C22

C22=C21 Z: C17 and O6 on the same side

SMILES: C=CC[C@H]1C[C@H]1/C=C\OC(C)=O

Atoms in the order of the SMILES: C26, C15, C7, C13, C2, C17, C22, C21, O6, C1, C25, O11